# Computed torsional energies of CS(=O)(=O)[C@H]1C=C[C@@H](CF)C=C1 (gas phase, the rest relaxed at each angle, atoms numbered as in the SMILES, hydrogens last, from a machine-learned potential, ±0.4 kJ/mol)

C1-S2-C5-C6 angle (degrees): relative energy (kJ/mol)
-150: 29.0
-120: 24.9
-90: 7.6
-60: 0.0
-30: 11.8
0: 27.5
30: 27.8
60: 22.8
90: 27.7
120: 33.4
150: 26.0
180: 23.0